## Enthalpies of isomers (computed, isolated molecules, 298.15 K)

### C8H13O4P (±2 kJ/mol)

| isomer | relative enthalpy (kJ/mol) |
| --- | --- |
| C#C[C@@H]1CCC[C@H](OP(=O)(O)O)C1 | 0 |
| CP(C)COC(=O)/C=C\CC(=O)O | 226 |
| CC(=O)O[C@@H](O)/C=C/C(=O)P(C)C | 274 |
| CC(=O)O[C@@H]1COC(=O)[C@H]1P(C)C | 179 |

### C6H11NO2 (±1.7 kJ/mol)

| isomer | relative enthalpy (kJ/mol) |
| --- | --- |
| O=N[C@@H](CCO)C1CC1 | 80 |
| CC(C)[C@@H](CC=O)N=O | 0 |
| C=C[C@@H](CCOC)N=O | 97 |
| C=C[C@@H](CCCO)N=O | 60 |

### C8H13O2P (±0.9 kJ/mol)

| isomer | relative enthalpy (kJ/mol) |
| --- | --- |
| C=C(CO/C=C\C=O)P(C)C | 11 |
| C=C(CO/C=C/C=O)P(C)C | 0 |

### C4H4O2 (±0.7 kJ/mol)

| isomer | relative enthalpy (kJ/mol) |
| --- | --- |
| C#CC/C=[O+]\[O-] | 0 |
| C#CC/C=[O+]/[O-] | 21 |

### C5H9ClO2S (±0.8 kJ/mol)

| isomer | relative enthalpy (kJ/mol) |
| --- | --- |
| C[S@@](=O)[C@H](C=O)CCCl | 2 |
| C[S@@](=O)[C@@H](C=O)CCCl | 0 |

### C14H14O3 (±1.1 kJ/mol)

| isomer | relative enthalpy (kJ/mol) |
| --- | --- |
| COC(=O)/C=C/C=C\C=C\Oc1ccccc1 | 7 |
| COC(=O)/C=C/C=C\C=C/Oc1ccccc1 | 6 |
| COC(=O)/C=C/C=C/C=C\Oc1ccccc1 | 0 |
| COC(=O)/C=C/C=C/C=C/Oc1ccccc1 | 1 |